Car cut from table salt, Na32Cl32, calculated:

Root-mean-square spreads of the atoms along three axes (Å): as cut 5.8 × 4.0 × 2.5, relaxed 4.1 × 3.9 × 2.1

Energy released: 12.9 eV, ±2%

Gate cut from silicon, H14Si9, heated, 1.5 ps at each temperature:

| temperature (K) | bonds left from before heating | pieces | outcome |
| --- | --- | --- | --- |
| 300 | 100% | 1 | holds its shape |
| 700 | 100% | 1 | bends but holds |
| 1100 | 100% | 1 | bends but holds |
| 1600 | 100% | 1 | bends but holds |
| 2200 | 100% | 1 | holds its shape |

Heart cut from silver, Ag34, heated, 1.5 ps at each temperature:

temperature (K),bonds left from before heating,pieces,outcome
300,98%,1,bends but holds
700,90%,1,bends but holds
1100,87%,1,bends but holds
1600,69%,1,loses its order and draws into a ball
2200,44%,1,loses its order and draws into a ball

Relaxed (Å):
Ag -4.52 0.59 6.27
Ag -4.22 2.68 8.30
Ag -3.21 0.62 3.81
Ag -3.00 0.27 8.52
Ag -2.82 2.68 5.89
Ag -2.68 2.06 10.61
Ag -1.16 -1.85 8.12
Ag -1.95 -0.80 1.62
Ag -1.75 0.10 6.10
Ag -1.42 -0.40 10.57
Ag -1.39 2.73 3.52
Ag -1.45 2.95 8.35
Ag -0.33 -2.16 5.42
Ag 0.13 -2.42 2.69
Ag -0.52 0.06 3.68
Ag 0.04 0.58 8.15
Ag -0.22 1.44 1.36
Ag -0.07 2.60 5.96
Ag 0.20 1.89 10.51
Ag 1.58 -1.93 7.39
Ag 2.32 -1.96 4.51
Ag 1.31 0.24 5.72
Ag 1.08 -1.28 10.01
Ag 1.84 -0.28 2.30
Ag 1.37 2.20 3.57
Ag 1.36 3.10 8.29
Ag 3.74 -1.74 9.17
Ag 3.65 0.63 4.16
Ag 3.87 -0.68 6.58
Ag 2.75 2.62 5.95
Ag 2.64 0.76 9.04
Ag 5.33 1.63 6.11
Ag 5.35 0.44 8.62
Ag 4.14 2.94 8.31

Six-legged bug cut from silver, Ag56:

Root-mean-square spreads of the atoms along three axes (Å): as cut 5.0 × 4.7 × 1.9, relaxed 3.3 × 2.9 × 2.1

Energy released: 30.6 eV, error not measured

Starfish cut from copper, Cu44:

Root-mean-square spreads of the atoms along three axes (Å): as cut 4.1 × 3.3 × 1.3, relaxed 3.0 × 2.2 × 1.6

Energy released: 22.4 eV, error not measured

As cut (Å):
Cu -8.97 -0.01 -1.81
Cu -8.96 1.83 0.00
Cu -7.16 -0.03 -0.01
Cu -7.17 1.78 -1.79
Cu -5.37 -0.00 -1.80
Cu -5.39 1.78 -0.00
Cu -3.58 -5.36 -1.79
Cu -3.62 -3.64 -0.00
Cu -3.61 0.01 -0.00
Cu -3.59 1.76 -1.81
Cu -3.58 7.17 0.02
Cu -3.59 8.96 -1.81
Cu -1.79 -5.34 -0.05
Cu -1.82 -3.59 -1.81
Cu -1.77 -1.79 0.01
Cu -1.83 0.01 -1.76
Cu -1.80 -0.02 1.81
Cu -1.78 1.76 -3.58
Cu -1.80 1.83 0.01
Cu -1.77 3.61 -1.79
Cu -1.78 5.42 0.02
Cu -1.78 7.21 -1.82
Cu -1.80 8.99 0.02
Cu 0.03 -1.80 -1.77
Cu -0.01 -1.78 1.77
Cu -0.04 0.02 -3.61
Cu -0.00 0.01 0.02
Cu 0.02 1.81 -1.79
Cu 0.00 1.81 1.82
Cu 0.03 3.59 0.04
Cu 1.82 -1.81 0.00
Cu 1.80 0.04 -1.78
Cu 1.82 0.00 1.79
Cu 1.79 1.79 -0.00
Cu 1.82 3.56 -1.78
Cu 3.61 -3.61 -0.01
Cu 3.61 -1.78 -1.76
Cu 3.60 3.60 -0.03
Cu 5.39 -5.40 0.02
Cu 5.40 -3.59 -1.76
Cu 5.40 -1.80 -0.01
Cu 5.39 3.59 -1.82
Cu 5.40 5.43 -0.04
Cu 7.19 -3.61 -0.02

Relaxed (Å):
Cu -5.70 -0.32 -1.66
Cu -6.15 2.17 -1.53
Cu -4.98 1.16 0.36
Cu -4.01 1.34 -2.09
Cu -3.46 -0.81 -3.01
Cu -3.54 2.58 1.85
Cu -4.52 -2.56 -1.56
Cu -3.62 -0.65 -0.52
Cu -3.00 0.12 1.87
Cu -2.58 1.52 -0.01
Cu -4.24 3.37 -0.45
Cu -4.51 3.63 -2.83
Cu -3.14 -2.66 0.61
Cu -2.06 -2.23 -1.58
Cu -1.42 -0.97 0.44
Cu -1.56 0.37 -1.83
Cu -0.22 -0.22 2.53
Cu -2.28 1.29 -3.89
Cu -1.07 1.99 1.79
Cu -0.46 4.55 -1.52
Cu -1.96 3.91 0.36
Cu -2.28 3.02 -2.12
Cu -2.92 5.20 -1.53
Cu 0.19 -1.33 -1.50
Cu 0.74 -2.04 0.87
Cu -0.08 -0.08 -3.67
Cu 0.51 0.43 0.39
Cu -0.14 2.41 -3.09
Cu 1.38 1.96 2.10
Cu -0.38 2.30 -0.71
Cu 2.44 -0.78 -0.48
Cu 1.35 0.92 -1.94
Cu 2.24 -0.38 1.93
Cu 2.75 1.50 0.13
Cu 1.74 3.30 -1.30
Cu 1.93 -3.02 -1.18
Cu 2.17 -1.15 -2.93
Cu 0.48 3.90 0.84
Cu 3.99 -4.13 -0.66
Cu 4.14 -1.93 -1.61
Cu 3.80 0.56 -1.94
Cu 4.12 2.90 -1.18
Cu 2.90 3.74 0.86
Cu 3.20 -2.50 0.93

Stick-man cut from silicon carbide, C16H46Si16, heated, 1.5 ps at each temperature:

| temperature (K) | bonds left from before heating | pieces | outcome |
| --- | --- | --- | --- |
| 300 | 100% | 1 | holds its shape |
| 700 | 100% | 1 | holds its shape |
| 1100 | 100% | 1 | bends but holds |
| 1600 | 100% | 1 | holds its shape |
| 2200 | 100% | 1 | holds its shape |